Calculated geometry and vibrations (gas phase, Å, at the energy minimum)

**N#CC/C(O)=C\c1ccco1, C8H7NO2**

18
N#CC/C(O)=C\c1ccco1
C -0.72 -2.44 1.72
H -1.91 -3.17 0.05
H 1.32 3.08 0.87
C -0.16 1.43 -2.31
C 0.91 1.49 -0.10
H -1.34 -0.70 -0.98
O -0.04 -1.29 1.96
H -0.68 -3.18 2.49
O 1.43 2.74 -0.02
C -0.99 -1.12 -0.05
C -0.21 -0.48 0.87
C 0.98 0.98 -1.50
H 0.50 1.25 1.94
H 1.89 1.35 -1.97
C -1.31 -2.40 0.50
C 0.42 0.81 0.95
H 0.99 -0.11 -1.50
N -1.08 1.76 -2.93

Frequencies (harmonic, cm-1): 43, 54, 116, 142, 162, 288, 359, 375, 382, 418, 437, 490, 607, 629, 675, 750, 797, 820, 839, 883, 885, 903, 946, 964, 978, 1039, 1110, 1160, 1194, 1210, 1237, 1274, 1316, 1338, 1414, 1447, 1465, 1543, 1624, 1729, 2299, 3071, 3128, 3160, 3254, 3268, 3293, 3824
Zero-point energy: 3.678 eV
Entropy at 298.15 K (vibrations below 60 cm^-1 counted as 60): 414.3 J/(mol K)
Rotational constants (GHz): 1.976, 0.732, 0.562

**N#CC/C(O)=C/c1cccs1, C8H7NOS**

18
N#CC/C(O)=C/c1cccs1
C -0.18 -0.62 1.76
H -1.74 2.23 -2.02
C 0.63 -0.43 0.67
H 2.12 -2.85 2.77
C -0.72 0.61 -1.09
C 1.52 -2.11 2.27
C -0.97 1.50 -2.27
H 1.31 0.98 -0.86
N 1.17 2.77 -3.08
C 0.46 0.46 -0.47
H -1.67 -0.67 -0.06
H -1.08 -0.05 1.93
C 0.32 -1.59 2.67
S 2.03 -1.44 0.78
H -1.37 0.90 -3.10
C 0.22 2.21 -2.73
H -0.17 -1.87 3.59
O -1.87 -0.03 -0.76

Frequencies (harmonic, cm-1): 38, 74, 92, 110, 150, 278, 308, 333, 361, 451, 490, 528, 550, 566, 604, 643, 713, 760, 801, 833, 854, 871, 904, 918, 962, 978, 1063, 1097, 1151, 1165, 1233, 1270, 1323, 1354, 1390, 1430, 1470, 1479, 1563, 1723, 2308, 3057, 3098, 3199, 3202, 3226, 3257, 3738
Zero-point energy: 3.593 eV
Entropy at 298.15 K (vibrations below 60 cm^-1 counted as 60): 424.9 J/(mol K)
Rotational constants (GHz): 2.092, 0.520, 0.437

**N#CC/C(O)=C\c1cccs1, C8H7NOS**

18
N#CC/C(O)=C\c1cccs1
C 0.52 3.15 -0.68
C -0.52 -0.03 1.33
H -1.23 -1.91 2.70
H -0.86 -0.95 -1.16
H 1.96 2.23 -2.00
C 0.97 0.88 -0.56
H -0.65 0.24 2.37
H 1.47 -0.05 -0.78
C 1.24 2.11 -1.20
N 1.34 -3.17 -0.96
C 0.03 0.99 0.44
C -0.85 -1.27 0.94
S -0.50 2.63 0.58
C -0.83 -1.79 -0.46
C 0.37 -2.58 -0.74
H -1.71 -2.42 -0.62
O -1.29 -2.24 1.80
H 0.54 4.18 -0.97

Frequencies (harmonic, cm-1): 39, 47, 106, 140, 144, 270, 336, 362, 370, 404, 427, 467, 510, 579, 614, 644, 710, 760, 811, 834, 859, 870, 886, 921, 945, 965, 1066, 1096, 1143, 1198, 1230, 1276, 1307, 1335, 1391, 1440, 1461, 1482, 1570, 1720, 2300, 3072, 3131, 3145, 3208, 3227, 3256, 3827
Zero-point energy: 3.589 eV
Entropy at 298.15 K (vibrations below 60 cm^-1 counted as 60): 424.8 J/(mol K)
Rotational constants (GHz): 1.773, 0.607, 0.474

**N#CC/C=C(/O)CC(F)F, C6H7F2NO**

17
N#CC/C=C(/O)CC(F)F
O -0.01 0.19 -2.30
H 1.06 0.98 0.68
F 1.66 -1.50 0.67
H 1.65 1.34 -0.94
H -0.84 -0.10 -2.69
H 2.29 -1.10 -1.18
C -1.38 -0.24 1.20
N -3.10 1.53 2.10
C -0.12 0.19 -0.94
C 2.13 -0.59 -0.23
H -2.12 -0.40 -0.88
H -0.43 -0.09 1.70
C -1.24 -0.15 -0.30
C -2.34 0.75 1.71
C 1.19 0.58 -0.32
H -1.74 -1.23 1.49
F 3.34 -0.17 0.23

Frequencies (harmonic, cm-1): 22, 38, 68, 108, 160, 253, 278, 352, 382, 410, 442, 464, 486, 563, 586, 640, 811, 877, 897, 932, 953, 1055, 1108, 1114, 1148, 1204, 1226, 1245, 1294, 1315, 1347, 1403, 1429, 1450, 1469, 1494, 1749, 2297, 3066, 3086, 3113, 3128, 3148, 3158, 3820
Zero-point energy: 3.446 eV
Entropy at 298.15 K (vibrations below 60 cm^-1 counted as 60): 424.6 J/(mol K)
Rotational constants (GHz): 2.013, 0.692, 0.587

**N#CC/C=C(\O)CCN, C6H10N2O**

19
N#CC/C=C(\O)CCN
C -1.01 -3.41 -0.72
C -0.18 -1.13 -1.11
C 1.29 1.37 1.06
H 0.28 2.27 2.62
N 0.19 2.19 1.62
C 0.95 0.97 -0.37
H 2.25 1.89 1.09
O -1.35 0.43 0.19
H -1.10 1.15 0.80
H -1.75 -2.14 -2.19
H -2.16 -1.68 -0.54
H 0.73 1.88 -0.94
C -1.36 -2.06 -1.17
C -0.22 0.03 -0.44
H 0.72 -1.41 -1.62
N -0.71 -4.47 -0.37
H 0.23 3.12 1.23
H 1.38 0.48 1.68
H 1.82 0.50 -0.83

Frequencies (harmonic, cm-1): 29, 68, 101, 180, 198, 287, 293, 308, 358, 370, 469, 516, 582, 668, 773, 808, 847, 878, 907, 936, 972, 981, 1026, 1070, 1106, 1156, 1198, 1256, 1272, 1316, 1328, 1384, 1403, 1421, 1468, 1475, 1477, 1520, 1657, 1765, 2295, 3020, 3028, 3053, 3094, 3110, 3119, 3208, 3453, 3508, 3594
Zero-point energy: 4.359 eV
Entropy at 298.15 K (vibrations below 60 cm^-1 counted as 60): 406.2 J/(mol K)
Rotational constants (GHz): 3.859, 0.682, 0.668

**N#CC/C=C(/O)COc1ccccc1, C11H11NO2**

25
N#CC/C=C(/O)COc1ccccc1
O 0.45 1.19 2.37
C 0.74 2.10 -1.80
C -0.12 -1.06 2.58
H -0.08 3.19 -3.44
H -0.78 -0.78 3.39
C -0.54 0.19 -1.04
H 2.54 -0.41 1.21
H 0.87 1.74 1.70
C 0.58 1.01 -0.94
C -0.04 -2.52 2.20
C 1.53 -0.30 0.82
C -0.21 2.35 -2.77
O 1.58 0.84 -0.02
H -0.70 -0.64 -0.38
H -2.35 -0.18 -2.10
H -2.08 1.74 -3.65
N -1.71 -3.09 0.25
C -1.33 1.54 -2.89
H -0.28 -3.14 3.06
H 1.63 2.71 -1.70
H 0.95 -2.81 1.87
H 1.28 -1.19 0.23
C -1.49 0.46 -2.03
C -0.98 -2.86 1.13
C 0.55 -0.10 1.95

Frequencies (harmonic, cm-1): 16, 36, 50, 66, 110, 189, 208, 271, 288, 314, 350, 416, 419, 448, 471, 505, 524, 554, 603, 621, 649, 702, 767, 794, 817, 834, 841, 907, 917, 936, 982, 1002, 1016, 1035, 1047, 1082, 1094, 1110, 1171, 1197, 1216, 1239, 1270, 1290, 1311, 1333, 1340, 1358, 1388, 1427, 1482, 1491, 1503, 1532, 1641, 1650, 1756, 2290, 3058, 3070, 3109, 3116, 3187, 3196, 3201, 3205, 3214, 3232, 3758
Zero-point energy: 5.407 eV
Entropy at 298.15 K (vibrations below 60 cm^-1 counted as 60): 474.2 J/(mol K)
Rotational constants (GHz): 1.063, 0.486, 0.370